Electron affinities of radicals, computed (isolated molecules, 298.15 K, machine-learned potential, ±2 kJ/mol)

| radical | anion | electron affinity (kJ/mol) |
| --- | --- | --- |
| CN(C)CC([NH])CCl | CN(C)CC([NH-])CCl | 121.0 |
| O=C1[CH]CCC1C(F)F | O=C1[CH-]CCC1C(F)F | 200.7 |
| O=C1CCC[C]1C(F)F | O=C1CCC[C-]1C(F)F | 231.2 |